Conformers, calculated (gas phase, atoms numbered as in the SMILES, hydrogens last, ±0.4 kJ/mol)

**Cc1cncc(N(C)[C@@H]2CC[C@H](C(C)C)S2)c1**

{"conformer": "1", "shape": "C5-C6-N7-C8 138°; C6-N7-C9-C10 61°; C11-C12-C13-C14 60°", "delta_e_kj_per_mol": 0.0}
{"conformer": "2", "shape": "C5-C6-N7-C8 134°; C6-N7-C9-C10 -163°; C11-C12-C13-C14 -178°", "delta_e_kj_per_mol": 1.4}
{"conformer": "3", "shape": "C5-C6-N7-C8 -45°; C6-N7-C9-C10 -159°; C11-C12-C13-C14 178°", "delta_e_kj_per_mol": 3.1}
{"conformer": "4", "shape": "C5-C6-N7-C8 -43°; C6-N7-C9-C10 -160°; C11-C12-C13-C14 73°", "delta_e_kj_per_mol": 5.1}
{"conformer": "5", "shape": "C5-C6-N7-C8 -10°; C6-N7-C9-C10 -88°; C11-C12-C13-C14 60°", "delta_e_kj_per_mol": 5.5}

**C[C@@H]1C[C@@H](S(N)(=O)=O)CCN1**

{"conformer": "1", "shape": "C3-C4-S5-N6 -171°; C4-S5-N6-H19 -121°; C1 on C2 equatorial; S5 on C4 axial", "delta_e_kj_per_mol": 0.0}
{"conformer": "2", "shape": "C3-C4-S5-N6 -62°; C4-S5-N6-H19 121°; C1 on C2 equatorial; S5 on C4 axial", "delta_e_kj_per_mol": 0.2}
{"conformer": "3", "shape": "C3-C4-S5-N6 63°; C4-S5-N6-H19 -117°; C1 on C2 axial; S5 on C4 equatorial", "delta_e_kj_per_mol": 3.1}
{"conformer": "4", "shape": "C3-C4-S5-N6 -62°; C4-S5-N6-H19 -118°; C1 on C2 axial; S5 on C4 equatorial", "delta_e_kj_per_mol": 4.3}
{"conformer": "5", "shape": "C3-C4-S5-N6 -176°; C4-S5-N6-H19 -117°; C1 on C2 axial; S5 on C4 equatorial", "delta_e_kj_per_mol": 4.4}

**O=S(=O)(C#Cc1cnc2c(c1)CC2)N[C@@H]1C[C@H]2CCCC[C@@H]21**

{"conformer": "1", "shape": "O1-S2-N14-C15 55°; S2-N14-C15-C16 -84°; C16 on C17 equatorial; C15 on C22 equatorial", "delta_e_kj_per_mol": 0.0}
{"conformer": "2", "shape": "O1-S2-N14-C15 46°; S2-N14-C15-C16 -156°; C16 on C17 equatorial; C15 on C22 equatorial", "delta_e_kj_per_mol": 0.4}
{"conformer": "3", "shape": "O1-S2-N14-C15 -163°; S2-N14-C15-C16 -50°; C16 on C17 equatorial; C15 on C22 equatorial", "delta_e_kj_per_mol": 4.0}
{"conformer": "4", "shape": "O1-S2-N14-C15 -158°; S2-N14-C15-C16 -55°; C16 on C17 equatorial; C15 on C22 equatorial", "delta_e_kj_per_mol": 4.2}
{"conformer": "5", "shape": "O1-S2-N14-C15 -152°; S2-N14-C15-C16 -67°; C16 on C17 equatorial; C15 on C22 equatorial", "delta_e_kj_per_mol": 4.3}

**C/N=C(/CC1CCC1)[S@@](C)=O**

{"conformer": "1", "shape": "N2-C3-C4-C5 95°; C3-C4-C5-C6 -64°; N2-C3-S9-C10 83°", "delta_e_kj_per_mol": 0.0}
{"conformer": "2", "shape": "N2-C3-C4-C5 -105°; C3-C4-C5-C6 62°; N2-C3-S9-C10 79°", "delta_e_kj_per_mol": 0.0}
{"conformer": "3", "shape": "N2-C3-C4-C5 -7°; C3-C4-C5-C6 -71°; N2-C3-S9-C10 83°", "delta_e_kj_per_mol": 0.3}
{"conformer": "4", "shape": "N2-C3-C4-C5 4°; C3-C4-C5-C6 175°; N2-C3-S9-C10 84°", "delta_e_kj_per_mol": 1.1}
{"conformer": "5", "shape": "N2-C3-C4-C5 75°; C3-C4-C5-C6 68°; N2-C3-S9-C10 84°", "delta_e_kj_per_mol": 1.1}

**C/N=C(\CC1CCC1)[S@@](C)=O**

{"conformer": "1", "shape": "N2-C3-C4-C5 -76°; C3-C4-C5-C6 -65°; N2-C3-S9-C10 62°", "delta_e_kj_per_mol": 0.0}
{"conformer": "2", "shape": "N2-C3-C4-C5 96°; C3-C4-C5-C6 -174°; N2-C3-S9-C10 61°", "delta_e_kj_per_mol": 1.1}
{"conformer": "3", "shape": "N2-C3-C4-C5 89°; C3-C4-C5-C6 69°; N2-C3-S9-C10 53°", "delta_e_kj_per_mol": 2.1}
{"conformer": "4", "shape": "N2-C3-C4-C5 -105°; C3-C4-C5-C6 171°; N2-C3-S9-C10 70°", "delta_e_kj_per_mol": 3.0}

**NC(=O)c1ccncc1C(=O)O**

{"conformer": "1", "shape": "H13-N1-C2-O3 6°; N1-C2-C4-C5 -147°; C8-C9-C10-O11 142°; C9-C10-O12-H18 176°; hydrogen bond N1-H···O11 1.84 Å", "delta_e_kj_per_mol": 0.0}
{"conformer": "2", "shape": "H13-N1-C2-O3 171°; N1-C2-C4-C5 -43°; C8-C9-C10-O11 26°; C9-C10-O12-H18 -6°; hydrogen bond O12-H···O3 1.66 Å", "delta_e_kj_per_mol": 3.1}
{"conformer": "3", "shape": "H13-N1-C2-O3 -176°; N1-C2-C4-C5 115°; C8-C9-C10-O11 -28°; C9-C10-O12-H18 -179°", "delta_e_kj_per_mol": 10.2}
{"conformer": "4", "shape": "H13-N1-C2-O3 168°; N1-C2-C4-C5 155°; C8-C9-C10-O11 58°; C9-C10-O12-H18 176°", "delta_e_kj_per_mol": 14.3}